Enthalpies of isomers, computed (isolated molecules, 298.15 K)

C11H13ClO2S (±0.03 eV)

isomer	relative enthalpy (eV)
CS(=O)(=O)[C@H]1Cc2ccccc2[C@H](Cl)C1	0.000
O=C(CCCO)SCc1ccc(Cl)cc1	0.164
O=C(Cc1ccc(Cl)cc1)SCCCO	0.170
COCCSC(=O)Cc1ccc(Cl)cc1	0.620

C10H9FO3S (±0.03 eV)

isomer	relative enthalpy (eV)
O=C(O)CSC(=O)Cc1ccc(F)cc1	0.000
C[S@](=O)C(=O)CC(=O)c1ccc(F)cc1	1.611

C12H12F2 (±0.01 eV)

isomer	relative enthalpy (eV)
FC/C(=C/c1ccc(F)cc1)C1CC1	0.000
FC/C(=C\c1ccc(F)cc1)C1CC1	0.012

C9H16S (±0.009 eV)

isomer	relative enthalpy (eV)
C[C@H]1SC[C@H]2CCCC[C@@H]21	0.000
C[C@H]1SC[C@@H]2CCCC[C@H]21	0.053
C[C@H]1SC[C@@H]2CCCC[C@@H]21	0.060
C[C@H]1SC[C@H]2CCCC[C@H]21	0.093

C19H34N2OS2 (±0.015 eV)

isomer	relative enthalpy (eV)
CN/C(=C/[C@H]1CCN[C@H](C)[C@H]2CCCC[C@H]2[C@@H]1OC)[C@H]1CSCS1	0.000
CN/C(=C/[C@H]1CCN[C@@H](C)[C@H]2CCCC[C@H]2[C@@H]1OC)[C@H]1CSCS1	0.073
CN/C(=C/[C@H]1CCN[C@H](C)[C@@H]2CCCC[C@@H]2[C@@H]1OC)[C@@H]1CSCS1	0.337
CN/C(=C\[C@H]1CCN[C@H](C)[C@H]2CCCC[C@H]2[C@H]1OC)[C@H]1CSCS1	0.416

C14H18 (±0.01 eV)

isomer	relative enthalpy (eV)
CCC/C=C/c1cccc(C2CC2)c1	0.000
CCC/C=C\c1cccc(C2CC2)c1	0.054

C9H18N2OS (±0.01 eV)

isomer	relative enthalpy (eV)
CN[C@H]1SCC[C@@H]2CNCOC[C@H]21	0.000
CN[C@H]1SCC[C@@H]2CNCOC[C@@H]21	0.079
CN[C@H]1SCC[C@H]2CNCOC[C@@H]21	0.087
CN[C@H]1SCC[C@H]2CNCOC[C@H]21	0.367

C7H4ClN5O7S (±0.013 eV)

isomer	relative enthalpy (eV)
N#Cc1nnc(C(=O)O/C(Cl)=N\OC(=O)CS(N)(=O)=O)o1	0.000
N#Cc1nnc(C(=O)O/C(Cl)=N/OC(=O)CS(N)(=O)=O)o1	0.151